# Computed reaction thermochemistry (gas phase, 298.15 K, machine-learned potential, ±1.1 kcal/mol)

reaction: type; reaction enthalpy (kcal/mol)
O=C(NCC(=O)N1CCCNC1)c1cc(F)cc(S)c1 + ClCl → O=C(NCC(=O)N1CCCNC1)c1cc(F)cc(S)c1Cl + Cl: chlorination of the aromatic ring; -24.8